Computed reaction enthalpies from bond strengths (gas phase, 298.15 K, bond dissociation enthalpies in kJ/mol, ±3 kJ/mol):

CC(=O)OC1CCC(c2ccccc2)C1 + hydrogen peroxide, OO → peracetic acid, CC(=O)OO + OC1CCC(c2ccccc2)C1: ΔH -5 kJ/mol
  broken: O-C in CC(=O)OC1CCC(c2ccccc2)C1 368, O-O in hydrogen peroxide, OO 210
  formed: O-O in peracetic acid, CC(=O)OO 192, C-O in OC1CCC(c2ccccc2)C1 391